Calculated geometry (gas phase, Å, at the energy minimum):

O=C(O)[C@@H]1CCN[C@H]2CC[C@@H]3CCCNC[C@@H]3[C@@H]21, C14H24N2O2:

42
O=C(O)[C@@H]1CCN[C@H]2CC[C@@H]3CCCNC[C@@H]3[C@@H]21
C -0.4043 1.6319 -3.1048
H 1.6580 2.2412 -1.7011
C -0.1965 -0.8894 -0.1166
H -1.2830 1.2840 -3.6479
H 0.8308 -3.2349 0.0417
H 2.1536 -2.8650 2.5686
C -1.1514 -0.7791 1.0871
H 1.0179 1.4679 0.3048
H 0.0605 0.4800 2.3700
O 2.3506 1.6174 -2.0392
H -1.8465 2.5804 -1.7811
C -0.9170 0.5106 1.8848
H -0.0219 -0.4935 -2.8759
C 1.7643 0.4920 -2.4602
H -1.4022 -2.8977 1.3995
H -1.9745 1.9127 0.6112
N 1.4054 -2.6563 0.6357
H 1.6161 -0.6420 1.0840
H 0.0488 3.6450 -0.5008
C -0.8227 2.7438 -2.1341
C -0.3558 0.3912 -0.9481
C 0.2424 0.4312 -2.3651
H -0.5556 -1.7138 -0.7461
C -1.1678 -2.0129 1.9998
H -0.8063 3.7090 -2.6366
N 0.1351 2.7854 -1.0267
H 0.4973 -1.3180 3.1784
H 1.0037 -4.0779 2.0585
C 0.1086 -2.2641 2.8006
O 2.4127 -0.4127 -2.9215
H -2.1605 -0.7016 0.6633
H 0.2931 2.0282 -3.8426
C 1.2105 -3.0070 2.0343
C -0.9684 1.7676 1.0172
H 1.9030 -1.0641 -0.5876
H -0.1299 -2.8547 3.6880
C 1.2483 -1.2582 0.2607
H -1.4364 0.4669 -1.1275
H -0.7272 2.6475 1.6191
H -2.0000 -1.8874 2.6968
C 0.0236 1.6229 -0.1267
H -1.6565 0.5736 2.6860

Rotational constants (GHz): 0.698, 0.333, 0.260

O=C(O)[C@@H]1CCNC[C@@H]2CC[C@](O)([C@H](F)Cc3ccccc3)[C@@H]2C1, C19H26FNO3:

50
O=C(O)[C@@H]1CCNC[C@@H]2CC[C@](O)([C@H](F)Cc3ccccc3)[C@@H]2C1
C -4.2563 3.7549 -0.4411
H -1.1245 0.8927 -0.0712
H 3.2235 -2.6693 2.2463
C 1.4869 -4.3805 0.1783
H 1.9919 -2.3063 -1.3825
H 2.4914 -4.5293 -0.2413
H 1.6152 -4.0984 2.1778
H 0.1381 3.5598 0.6271
O -0.9031 -2.2739 -2.8583
C 0.8183 0.8567 0.8669
C -1.6565 4.1823 -1.3192
H 2.9894 -0.4463 1.6180
C -3.1803 3.2564 0.2859
H 1.6743 -0.7066 3.5651
H 3.2363 -2.6267 0.4998
H -0.7387 0.2290 2.2325
H -0.3802 -0.7390 -0.9650
H -2.5468 5.2363 -2.9590
H -0.6446 4.3450 -1.6645
C 0.4419 -2.1834 -2.7446
C 0.9083 -2.4160 -1.3317
C 1.3763 -0.4435 0.2400
C 0.5729 -3.8553 -0.9187
C -1.8698 3.4623 -0.1435
H -5.2655 3.5904 -0.0905
H -1.0045 2.7227 1.6650
H 1.1228 -5.3613 0.4860
H -4.8658 4.8579 -2.1799
C -2.7287 4.6811 -2.0495
H -3.3598 2.7067 1.2017
C 0.3317 0.4402 2.2576
H -0.2728 -1.8375 0.3945
C -0.2629 1.5494 0.0549
H 2.0867 -0.1691 -0.5453
F 0.2623 1.7763 -1.2267
C 2.1001 -1.0588 1.4544
H 2.2546 1.9838 0.2047
H -0.4678 -3.8982 -0.5958
C -4.0323 4.4679 -1.6131
C 2.5873 -2.5038 1.3725
C -0.7143 2.8820 0.6254
O 1.1502 -1.9577 -3.6914
O 1.9025 1.7648 1.0728
H 0.4915 1.2631 2.9515
H 0.4748 -1.6810 2.7255
C 1.1358 -0.8207 2.6250
C 0.3107 -1.3455 -0.3838
H -1.1043 -2.1119 -3.7884
H 0.6725 -4.5198 -1.7811
N 1.5311 -3.5219 1.3570

Rotational constants (GHz): 0.374, 0.137, 0.115

O=C(O)[C@@H]1CCNO1, C4H7NO3:

15
O=C(O)[C@@H]1CCNO1
C 0.2211 -1.1697 -0.1692
H -0.4306 0.0388 -1.8904
C -1.7209 0.4778 -0.2578
O -2.6153 -0.3115 -0.1501
N 1.2385 0.8056 0.7129
C -0.3439 0.1042 -0.8069
H 1.5926 -1.0708 1.5570
H 0.5180 0.9479 1.4227
H 0.4851 -1.9109 -0.9177
H -0.5117 -1.6091 0.5026
C 1.4540 -0.6332 0.5711
H 2.3591 -0.7773 -0.0137
O -1.8512 1.7696 0.0752
H -0.9958 2.1912 -0.1047
O 0.6010 1.1476 -0.5310

Rotational constants (GHz): 3.826, 1.768, 1.407

O=C(O)[C@@H]1CCO[C@H](CCCn2ccnn2)C1, C11H17N3O3:

34
O=C(O)[C@@H]1CCO[C@H](CCCn2ccnn2)C1
C -0.8893 1.5035 0.5296
O 1.2628 0.7814 -0.3181
N -1.3638 -3.8291 -0.3772
N -0.0335 -3.6528 -0.3737
H 0.7813 0.7969 1.6769
C 0.6607 3.1198 -0.5763
H 1.0693 4.1307 -0.5628
H 1.5643 -1.6233 1.8111
H 2.5182 2.1446 -1.1023
N -1.7314 -4.0534 -1.6085
C -0.1033 -0.8814 0.6623
H -0.6956 -4.1756 -3.4647
C -0.6317 -4.0132 -2.4049
O -1.7627 4.5437 -0.7699
C 0.4651 -3.7521 -1.6234
H -1.3911 1.2461 -0.4068
H 1.8104 -1.6551 0.0749
C 1.0713 -1.8280 0.8575
C 1.7621 2.1079 -0.3215
C -1.5917 3.8782 0.2174
C 0.3038 0.5762 0.7085
H -0.0284 3.2268 1.4631
H -0.8587 -1.0592 1.4317
H -0.5814 -1.0740 -0.3008
H -1.5976 1.3573 1.3453
H 2.2500 2.3154 0.6405
O -2.4714 3.8640 1.2429
H 1.5063 -3.9467 0.9816
H 1.5106 -3.6344 -1.8405
C -0.4249 2.9633 0.4772
H 0.2320 2.9534 -1.5646
C 0.6470 -3.2895 0.8555
H -0.0658 -3.4943 1.6516
H -3.1929 4.4525 0.9881

Rotational constants (GHz): 0.895, 0.192, 0.181

O=C(O)[C@@H]1CN[C@@]2(B(O)O)[C@@H](S)[C@H]3CC[C@H]3[C@@H]2C1, C11H18BNO4S:

36
O=C(O)[C@@H]1CN[C@@]2(B(O)O)[C@@H](S)[C@H]3CC[C@H]3[C@@H]2C1
H 1.2726 -0.9014 1.4749
H 2.9365 0.9046 -1.4587
H -2.8624 -0.7663 -1.6099
H 2.5895 1.0735 0.2476
H -2.1287 -2.6535 -0.1789
H 1.8324 -1.3094 -1.4956
H 0.6490 1.0722 -1.9532
N 0.9460 1.3388 -1.0189
O -0.2171 1.3442 2.5014
S -1.8589 1.4732 -2.2590
C -1.5594 -0.7268 0.8420
H 0.8801 -2.3264 0.5075
H 1.1527 3.0430 0.2511
H -4.2840 -0.6424 -0.5752
H -3.2310 -2.1219 1.1011
C -3.1985 -0.7005 -0.5769
C -0.1073 0.9598 -0.0697
H -1.7506 2.4398 -0.1061
C -2.5530 -1.7828 0.3204
B 0.2203 1.7585 1.2805
C 0.9918 -1.2417 0.4735
H -0.4996 -0.9007 -0.9946
H -1.1811 2.6040 -2.4899
H 0.0241 1.9753 3.1845
H 4.3344 -3.0590 -0.0188
O 0.8888 2.9368 1.1760
C -0.2860 -0.5596 0.0304
C 2.2058 0.6625 -0.6881
C -1.5428 1.4318 -0.4608
C 2.0921 -0.8581 -0.5345
H -1.3695 -0.6974 1.9111
C 3.4072 -1.4410 -0.0974
C -2.4567 0.3966 0.2397
O 4.2967 -0.8429 0.4508
H -3.1157 0.8798 0.9573
O 3.4823 -2.7629 -0.3636

Rotational constants (GHz): 0.553, 0.283, 0.258

O=C(O)[C@@H]1CN[C@]2(B(O)O)[C@@H](S)[C@@H]3CC[C@@H]3[C@@H]2C1, C11H18BNO4S:

36
O=C(O)[C@@H]1CN[C@]2(B(O)O)[C@@H](S)[C@@H]3CC[C@@H]3[C@@H]2C1
H 3.7548 0.3149 0.0077
C -0.7304 0.5837 0.3800
C -0.7034 -2.3336 -0.2504
O -0.7830 1.5089 2.7665
C 2.7541 0.6392 -0.2684
C 0.4641 -0.3553 0.7640
H -2.7769 -1.8534 -0.6714
H -2.2566 -1.4438 0.9588
H 2.4223 2.5868 -1.3816
H -2.0046 2.6952 -1.2626
C 1.6810 0.5848 0.8588
C 0.5773 -1.4736 -0.2608
H 2.1412 0.5520 1.8437
S -0.9918 3.2487 -0.5836
H 0.2819 -0.8094 1.7410
N -1.7398 -0.0561 -0.4853
C -1.9532 -1.4453 -0.0892
B -1.4979 1.1388 1.6672
O -2.8531 1.1905 1.6783
H -1.3541 1.8474 3.4601
O -1.3127 -2.7213 -2.5484
H 3.2815 2.7325 0.1599
C 2.5266 2.1667 -0.3822
H -0.6405 -3.0542 0.5655
C -0.0271 1.7286 -0.3685
H 1.0422 2.7290 1.2337
H 1.4508 -2.0990 -0.0759
C 1.2340 2.0085 0.4409
H -1.4424 -0.0403 -1.4554
H 0.2583 1.3659 -1.3625
H 2.4606 0.1075 -1.1708
H 0.6995 -1.0460 -1.2591
H -3.1577 0.9080 0.8050
H -0.0492 -4.6002 -2.3953
C -0.7443 -3.0876 -1.5506
O -0.0115 -4.2184 -1.5090

Rotational constants (GHz): 0.551, 0.296, 0.250